**Geometry (calculated, gas phase, Å, at the energy minimum)**

34
C13H17NO3
C -1.04 -0.81 2.44
C -0.34 -1.64 3.51
C -2.55 -1.05 2.47
H -2.77 -2.10 2.27
O 1.31 0.35 1.29
H -3.06 -0.44 1.72
N -2.04 1.19 -3.71
O 3.15 1.56 1.59
H -0.89 3.12 -2.31
C -0.12 -0.10 -2.98
H 1.17 2.93 -0.99
H -0.73 -1.39 4.50
H 1.58 -1.15 -2.20
C 0.97 -0.92 0.90
H -2.96 -0.79 3.45
H 3.50 1.53 -0.90
H -0.48 -0.96 -3.54
C 2.77 0.76 -0.65
C -0.50 -1.15 1.05
H -0.69 -2.20 0.81
C 1.53 0.88 -1.50
H -1.00 -0.53 0.30
C 0.82 2.07 -1.55
C -0.35 2.19 -2.29
H -2.28 2.12 -4.00
H -2.13 0.54 -4.48
C 2.50 0.92 0.83
H -0.50 -2.70 3.34
C 1.05 -0.21 -2.23
C -0.83 1.10 -3.02
H -0.85 0.25 2.63
H 0.73 -1.45 3.52
H 3.24 -0.21 -0.80
O 1.78 -1.71 0.51

Structure: CC(C)CC(=O)OC(=O)Cc1ccc(N)cc1

32
C13H16O3
C -0.50 1.35 1.56
H -1.03 3.32 0.85
H 2.70 0.98 2.63
C 1.12 -0.45 2.94
H -0.29 -2.89 -1.62
H -2.07 -0.07 1.87
C -0.22 -0.74 2.73
H 1.75 -1.15 3.47
H 1.94 -1.91 -2.51
C -1.35 2.29 0.74
H -0.27 -0.94 -3.33
H 0.26 -2.59 0.03
C -0.25 -2.15 -0.82
C -0.25 -0.25 -2.48
C 1.91 -1.20 -1.68
C -1.69 0.09 -2.20
C 1.65 0.74 2.47
C -1.19 1.93 -0.72
O -1.92 0.82 -1.01
H -0.64 -1.67 3.09
H 0.26 0.66 -2.79
H 2.44 -0.30 -1.99
O -0.51 2.51 -1.51
H -1.28 -1.93 -0.51
H 2.45 -1.64 -0.85
H 0.49 -0.18 -0.47
C -1.03 0.16 2.04
C 0.47 -0.89 -1.29
C 0.84 1.64 1.78
H -2.40 2.20 1.01
H 1.26 2.57 1.40
O -2.64 -0.28 -2.81

Structure: CC(C)CC(=O)OC(=O)Cc1ccccc1

19
C6H7F3O3
H -1.94 -3.09 -0.14
H -1.56 -0.61 -0.34
F 1.59 2.25 -1.06
C -0.91 -1.33 -0.83
H -0.57 -0.87 -1.76
F 1.45 3.96 0.23
C 0.98 2.73 0.02
O -0.50 0.28 1.84
C 0.45 0.56 1.17
H 0.82 2.42 2.11
C 1.19 1.87 1.25
H -2.48 -2.50 -1.71
H 2.26 1.70 1.35
C 0.31 -1.49 0.04
O 0.99 -0.25 0.24
O 0.78 -2.48 0.47
F -0.32 2.84 -0.27
C -1.61 -2.65 -1.07
H -0.95 -3.36 -1.56

Structure: CCC(=O)OC(=O)CC(F)(F)F

20
C6H9NO4
H -3.05 -2.18 1.95
H 2.54 0.10 0.17
C 2.79 1.99 -0.75
H 2.63 3.51 -2.07
H 1.96 1.44 1.12
H -3.16 -3.47 0.74
O 0.16 -0.44 0.30
O 4.01 1.94 -0.71
C -1.20 -0.65 0.57
C 1.98 1.03 0.11
O -0.16 1.39 -0.97
C 0.56 0.74 -0.27
H -3.68 -1.82 0.35
H -1.41 -2.34 -0.64
C -1.54 -2.10 0.41
N 2.10 2.90 -1.48
H 1.11 2.80 -1.59
O -1.91 0.24 0.92
H -0.78 -2.67 0.95
C -2.94 -2.41 0.89

Structure: CCC(=O)OC(=O)CC(N)=O

19
C6H9ClO3
H -2.81 -0.06 2.00
Cl -2.35 -2.17 1.10
H -2.97 1.22 -0.17
H 3.78 0.22 -1.23
C 1.87 -0.38 -0.41
C 1.10 0.80 -0.89
H 1.68 -1.19 -1.11
O -0.30 0.53 -1.02
H -4.12 -0.64 0.95
C -1.00 0.55 0.13
H 1.43 -0.69 0.54
C 3.35 -0.08 -0.27
O 1.51 1.85 -1.25
O -0.51 0.81 1.20
H -2.59 -0.26 -1.04
C -2.46 0.26 -0.10
H 3.88 -0.96 0.08
H 3.52 0.73 0.44
C -3.04 -0.52 1.05

Structure: CCC(=O)OC(=O)CCCl

20
C6H10O4
C 2.02 -2.84 -0.43
H -0.06 2.74 0.74
C 1.35 -1.58 -0.97
H 0.65 -1.83 -1.76
H -2.10 4.18 0.53
H 0.63 -3.41 0.78
C -0.92 2.43 0.14
H 2.71 -2.57 0.37
C -0.99 0.93 0.24
H 2.09 -0.89 -1.39
O 0.42 -1.24 1.23
C 0.59 -0.86 0.10
H -3.04 2.79 -0.02
H -0.67 2.67 -0.89
O 0.14 0.36 -0.35
C -2.20 3.10 0.59
H 2.59 -3.31 -1.22
O -1.88 0.28 0.69
H -2.43 2.83 1.62
O 1.07 -3.79 0.01

Structure: CCC(=O)OC(=O)CCO